Isomers (computed, isolated molecules, 298.15 K)

**C6H10F3NO2 (±2 kJ/mol)**

isomer: relative enthalpy (kJ/mol)
CCCOC(=O)NCC(F)(F)F: 0
CC(=O)OC[C@H](N)CC(F)(F)F: 20
COC(=O)C[C@H](N)CC(F)(F)F: 27
COC(=O)[C@H](CN)CC(F)(F)F: 38
CN(CCO)C(=O)CC(F)(F)F: 64
CCCOC(=N)COC(F)(F)F: 99
CN(C)CC(=O)OCC(F)(F)F: 105
COCN(C)/C=C/OC(F)(F)F: 217

**C12H8F4O (±3 kJ/mol)**

C=C/C=C(/C(=O)F)c1ccc(C(F)(F)F)cc1: 0
FCc1ccc(-c2ccc(C(F)(F)F)cc2)o1: 5

**C22H36O2 (±1.4 kJ/mol)**

CC(=O)[C@H]1O[C@@H]1[C@H](C)[C@@H]1CCCC[C@]23CCCC[C@@H]2CCCC[C@@H]13: 0
CC(=O)[C@H]1O[C@H]1[C@H](C)[C@H]1CCCC[C@@]23CCCC[C@H]2CCCC[C@H]13: 3
CC(=O)[C@H]1O[C@H]1[C@H](C)[C@@H]1CCCC[C@]23CCCC[C@@H]2CCCC[C@H]13: 7
CC(=O)[C@H]1O[C@@H]1[C@H](C)[C@H]1CCCC[C@]23CCCC[C@H]2CCCC[C@@H]13: 14

**C10H13NO2 (±1 kJ/mol)**

COC/C=C/[C@H](O)c1ccncc1: 0
COC/C=C\[C@H](O)c1ccncc1: 4

**C6H9F3N4O (±3 kJ/mol)**

CC(C)(C)n1nnnc1OC(F)(F)F: 0
CC(C)(C)Oc1nnnn1C(F)(F)F: 26

**C11H10F3NO2 (±1.1 kJ/mol)**

Cc1ccc([C@H]2NC(=O)[C@@H]2OC(F)(F)F)cc1: 0
Cc1ccc([C@H]2NC(=O)[C@H]2OC(F)(F)F)cc1: 3

**C6H12N2 (±1.5 kJ/mol)**

CC(C)(CN)CC#N: 0
CC(C)(C#N)CCN: 13
C=C(N)/C=C/N(C)C: 116
C=C(/C=C\N)N(C)C: 119

**C4H6BF3O3S (±2 kJ/mol)**

O=C(CB(O)O)SCC(F)(F)F: 0
OB(O)CC(=S)OCC(F)(F)F: 67